# Reaction energies, calculated (isolated molecules, 298.15 K, from a machine-learned potential, ±0.6 kcal/mol)

| reaction | reaction enthalpy (kcal/mol) | ΔG (kcal/mol) |
| --- | --- | --- |
| Fc1cnc(C2CC2)cn1 + O[N+](=O)[O-] (nitric acid) → O=[N+]([O-])c1nc(C2CC2)cnc1F + O (water) | -21.9 | -20.7 |
| Fc1cnc(C2CC2)cn1 + O[N+](=O)[O-] (nitric acid) → O=[N+]([O-])c1nc(F)cnc1C1CC1 + O (water) | -23.4 | -22.2 |
| Fc1cnc(C2CC2)cn1 + [H][H] (hydrogen) → CC(C)c1cnc(F)cn1 | -35.9 | -28.0 |
| Fc1cnc(C2CC2)cn1 + ClCl (chlorine) → Fc1cnc(C2CC2)c(Cl)n1 + Cl (hydrogen chloride) | -28.9 | -28.4 |
| Fc1cnc(C2CC2)cn1 + ClCl (chlorine) → Fc1cnc(C2CC2Cl)cn1 + Cl (hydrogen chloride) | -27.8 | -27.3 |
| Fc1cnc(C2CC2)cn1 + ClCl (chlorine) → Fc1cnc(C2(Cl)CC2)cn1 + Cl (hydrogen chloride) | -27.3 | -26.5 |
| Fc1cnc(C2CC2)cn1 + [H][H] (hydrogen) → CCCc1cnc(F)cn1 | -34.5 | -26.9 |
| Fc1cnc(C2CC2)cn1 + ClCl (chlorine) → Fc1ncc(C2CC2)nc1Cl + Cl (hydrogen chloride) | -26.3 | -25.8 |
| C=CC1CCNC(=O)C1 + C (methane) → C=C (ethylene) + CC1CCNC(=O)C1 | 4.4 | 3.0 |
| C=CC1CCNC(=O)C1 + C=CC=C (1,3-butadiene) → O=C1CC(C2CC=CCC2)CCN1 | -38.9 | -24.6 |
| C=CC1CCNC(=O)C1 + Br (hydrogen bromide) → O=C1CC(CCBr)CCN1 | -17.1 | -6.7 |
| C=CC1CCNC(=O)C1 + [H][H] (hydrogen) → CCC1CCNC(=O)C1 | -30.4 | -22.3 |
| C=CC1CCNC(=O)C1 + O (water) → CC(O)C1CCNC(=O)C1 | -12.1 | -1.4 |
| C=CC1CCNC(=O)C1 + Br (hydrogen bromide) → CC(Br)C1CCNC(=O)C1 | -19.3 | -8.9 |
| C=CC1CCNC(=O)C1 + ClCl (chlorine) → C=CC1CC(=O)NCC1Cl + Cl (hydrogen chloride) | -29.7 | -29.1 |
| C=CC1CCNC(=O)C1 + ClCl (chlorine) → C=CC1(Cl)CCNC(=O)C1 + Cl (hydrogen chloride) | -31.8 | -31.1 |